**Isomers, calculated (gas phase, 298.15 K)**

C7H7F3O2 (±0.2 kcal/mol)

isomer: enthalpy above the lowest of these (kcal/mol)
CC(=O)CC(=O)/C=C/C(F)(F)F: 0.0
CC(=O)CC(=O)/C=C\C(F)(F)F: 4.9

C16H22N6O2 (±0.3 kcal/mol)

NC(=O)c1ccc(N[C@](N)(O[C@H]2CCCNC2)c2cc[nH]c2)nc1: 0.0
NC(=O)c1ccc(N[C@](N)(O[C@@H]2CCCNC2)c2cc[nH]c2)nc1: 1.7

C8H12O3 (±0.2 kcal/mol)

COC(=O)[C@H]1O[C@@H]1C1CCC1: 0.0
COC(=O)[C@H]1O[C@H]1C1CCC1: 1.2

C12H10N2O2 (±0.7 kcal/mol)

N#CC[C@H]1C(=O)NC(=O)[C@@H]1c1ccccc1: 0.0
Cc1ccc(-c2nccc(C(=O)O)n2)cc1: 0.3
Nc1ccc(-c2ncccc2C(=O)O)cc1: 4.4
O=C(Nc1ccccn1)c1cccc(O)c1: 5.7
Cc1ncncc1C(=O)Oc1ccccc1: 17.5
COC(=O)c1ccc(-c2ccccc2)nn1: 39.2
O=[N+]([O-])[C@H](c1ccccc1)c1ccncc1: 84.1
O=[N+]([O-])Nc1ccc(-c2ccccc2)cc1: 89.2
N#C[C@H]1CCC=C1c1ccc([N+](=O)[O-])cc1: 91.6
N#CC/C=C/C=C/c1ccc([N+](=O)[O-])cc1: 103.7
N#CC[C@H]1C=C(c2ccc([N+](=O)[O-])cc2)C1: 112.7
C#CCC[C@H](C#N)c1ccc([N+](=O)[O-])cc1: 123.6

C9H8BrNO2 (±0.6 kcal/mol)

NC(=O)CC(=O)c1cccc(Br)c1: 0.0
NC(=O)c1cccc(C(=O)CBr)c1: 0.8
O=Cc1cccc(NC(=O)CBr)c1: 7.5
O=Cc1cccc(C(=O)NCBr)c1: 7.8
O=C[C@H](Br)NC(=O)c1ccccc1: 9.7
O=CCC(=O)Nc1cccc(Br)c1: 10.4
O=CCNC(=O)c1cccc(Br)c1: 11.2
O=C(/C=C(\O)c1ccncc1)CBr: 20.1
O=C(CBr)/N=C/Oc1ccccc1: 27.0
O=[N+]([O-])c1cccc(/C=C/CBr)c1: 83.9
O=[N+]([O-])C/C=C/c1cccc(Br)c1: 85.6
O=[N+]([O-])c1ccc(C/C=C\Br)cc1: 87.1

C19H20FNO (±0.3 kcal/mol)

O=C(Nc1ccc2ccccc2c1)[C@H]1C[C@H]2CC[C@H](F)[C@H]2C1: 0.0
O=C(Nc1ccc2ccccc2c1)[C@H]1C[C@H]2CC[C@H](F)[C@@H]2C1: 8.7
O=C(Nc1ccc2ccccc2c1)[C@H]1C[C@@H]2CC[C@H](F)[C@H]2C1: 9.7
O=C(Nc1ccc2ccccc2c1)[C@H]1C[C@H]2CC[C@@H](F)[C@@H]2C1: 10.1